Conformers, calculated (isolated molecules, atoms numbered as in the SMILES, hydrogens last, from a machine-learned potential, ±0.1 kcal/mol)

**C#CON[C@H]1C[C@H]2[C@H](N)NCC[C@@]23CC[C@@H](C(=O)O)[C@H]13**

conformer,shape,energy above the lowest (kcal/mol)
1,C2-O3-N4-C5 -96°; O3-N4-C5-C6 -179°; C7-C8-N9-H28 -171°; C15-C16-C17-O18 68°; C16-C17-O19-H40 -179°; C6 on C7 equatorial; N9 on C8 equatorial; C14 on C13 axial; C20 on C13 equatorial,0.00
2,C2-O3-N4-C5 127°; O3-N4-C5-C6 52°; C7-C8-N9-H28 67°; C15-C16-C17-O18 70°; C16-C17-O19-H40 -180°; C6 on C7 equatorial; N9 on C8 equatorial; C14 on C13 axial; C20 on C13 equatorial,0.26
3,C2-O3-N4-C5 155°; O3-N4-C5-C6 177°; C7-C8-N9-H28 -178°; C15-C16-C17-O18 -118°; C16-C17-O19-H40 172°; C6 on C7 equatorial; N9 on C8 equatorial; C14 on C13 axial; C20 on C13 equatorial,0.79
4,C2-O3-N4-C5 -96°; O3-N4-C5-C6 -176°; C7-C8-N9-H28 63°; C15-C16-C17-O18 -107°; C16-C17-O19-H40 -179°; C6 on C7 equatorial; N9 on C8 equatorial; C14 on C13 axial; C20 on C13 equatorial,0.94
5,C2-O3-N4-C5 115°; O3-N4-C5-C6 -63°; C7-C8-N9-H28 -66°; C15-C16-C17-O18 152°; C16-C17-O19-H40 -177°; C6 on C7 equatorial; N9 on C8 equatorial; C14 on C13 axial; C20 on C13 equatorial; hydrogen bond N4-H···O18 2.16 Å,0.98

**C#CON[C@H]1C[C@H]2[C@@H](N)NCC[C@]23CC[C@@H](C(=O)O)[C@@H]13**

conformer,shape,energy above the lowest (kcal/mol)
1,C2-O3-N4-C5 -124°; O3-N4-C5-C6 69°; C7-C8-N9-H28 72°; C15-C16-C17-O18 13°; C16-C17-O19-H40 179°; C6 on C7 axial; N9 on C8 equatorial; C14 on C13 axial; C20 on C13 equatorial,0.00
2,C2-O3-N4-C5 -125°; O3-N4-C5-C6 70°; C7-C8-N9-H28 -63°; C15-C16-C17-O18 -171°; C16-C17-O19-H40 -180°; C6 on C7 axial; N9 on C8 equatorial; C14 on C13 axial; C20 on C13 equatorial; hydrogen bond N4-H···O18 2.06 Å,1.02
3,C2-O3-N4-C5 -90°; O3-N4-C5-C6 172°; C7-C8-N9-H28 60°; C15-C16-C17-O18 90°; C16-C17-O19-H40 178°; C6 on C7 axial; N9 on C8 equatorial; C14 on C13 axial; C20 on C13 equatorial; hydrogen bond N4-H···O18 2.12 Å,1.59
4,C2-O3-N4-C5 120°; O3-N4-C5-C6 57°; C7-C8-N9-H28 60°; C15-C16-C17-O18 42°; C16-C17-O19-H40 -175°; C6 on C7 axial; N9 on C8 equatorial; C14 on C13 axial; C20 on C13 equatorial,3.22
5,C2-O3-N4-C5 162°; O3-N4-C5-C6 166°; C7-C8-N9-H28 62°; C15-C16-C17-O18 -118°; C16-C17-O19-H40 173°; C6 on C7 axial; N9 on C8 equatorial; C14 on C13 axial; C20 on C13 equatorial,4.05

**C#CON[C@H]1C[C@H]2[C@@H](N)NCC[C@@]23CC[C@@H](C(=O)O)[C@@H]13**

conformer,shape,energy above the lowest (kcal/mol)
1,C2-O3-N4-C5 64°; O3-N4-C5-C6 55°; C7-C8-N9-H28 180°; C15-C16-C17-O18 143°; C16-C17-O19-H40 -178°; C6 on C7 equatorial; N9 on C8 axial; C14 on C13 axial; C20 on C13 equatorial; hydrogen bond N4-H···O18 2.15 Å,0.00
2,C2-O3-N4-C5 -115°; O3-N4-C5-C6 59°; C7-C8-N9-H28 180°; C15-C16-C17-O18 -29°; C16-C17-O19-H40 174°; C6 on C7 equatorial; N9 on C8 axial; C14 on C13 axial; C20 on C13 equatorial,0.98
3,C2-O3-N4-C5 64°; O3-N4-C5-C6 55°; C7-C8-N9-H28 180°; C15-C16-C17-O18 -27°; C16-C17-O19-H40 174°; C6 on C7 equatorial; N9 on C8 axial; C14 on C13 axial; C20 on C13 equatorial,1.69
4,C2-O3-N4-C5 -168°; O3-N4-C5-C6 -45°; C7-C8-N9-H28 61°; C15-C16-C17-O18 -12°; C16-C17-O19-H40 179°; C6 on C7 equatorial; N9 on C8 axial; C14 on C13 axial; C20 on C13 equatorial,2.53
5,C2-O3-N4-C5 -137°; O3-N4-C5-C6 167°; C7-C8-N9-H28 179°; C15-C16-C17-O18 -163°; C16-C17-O19-H40 178°; C6 on C7 equatorial; N9 on C8 axial; C14 on C13 axial; C20 on C13 equatorial,3.33